# Enthalpies of isomers of C12H22N2, computed (isolated molecules, 298.15 K, ±0.2 kcal/mol)

| isomer | enthalpy above the lowest of these (kcal/mol) |
| --- | --- |
| C1C[C@@H]2CCN(C[C@@H]3CCNC3)[C@@H]2C1 | 0.0 |
| C1C[C@@H]2CCN(C[C@H]3CCNC3)[C@@H]2C1 | 0.8 |
| C1C[C@@H]2CCN(C[C@@H]3CCNC3)[C@H]2C1 | 10.5 |
| C1C[C@@H]2CCN(C[C@H]3CCNC3)[C@H]2C1 | 10.8 |